**Calculated bonds broken and formed (gas phase, 298.15 K, bond dissociation enthalpies in kcal/mol, ±0.5 kcal/mol)**

C#CCCC(=O)OOC + chloromethane, CCl -> COOC + C#CCCC(=O)Cl; broken O-C in C#CCCC(=O)OOC 77.5, C-Cl in chloromethane, CCl 83.6; formed O-C in COOC 66.6, C-Cl in C#CCCC(=O)Cl 84.4; ΔH 161.1 - 151.0 = 10.1 kcal/mol